# Isomers, computed (gas phase, 298.15 K)

## C6H12N2O2 (±1.9 kJ/mol)

isomer                  enthalpy above the lowest of these (kJ/mol)
NCN1C[C@@H](CO)CC1=O    0.0
CO[C@@](O)(CN)CCC#N     63.0
CO/C=C/N(C)CC(N)=O      119.1
CN(C[C@@H]1CO1)C(=O)CN  143.6
CN(C)COCOCC#N           179.8

## C16H19ClFN (±1.2 kJ/mol)

isomer                                                enthalpy above the lowest of these (kJ/mol)
C[C@@H](c1ccc(C#N)cc1)[C@@H](Cl)[C@]1(C)CCC[C@@H]1F   0.0
C[C@@H](c1ccc(C#N)cc1)[C@@H](Cl)[C@@]1(C)CCC[C@H]1F   1.6
C[C@@H](c1ccc(C#N)cc1)[C@@H](Cl)[C@@]1(C)CCC[C@@H]1F  6.2
C[C@@H](c1ccc(C#N)cc1)[C@@H](Cl)[C@]1(C)CCC[C@H]1F    9.4

## C4H9NOSi (±0.7 kJ/mol)

isomer              enthalpy above the lowest of these (kJ/mol)
NC(=O)/C=C/C[SiH3]  0.0
NC(=O)/C=C\C[SiH3]  1.4

## C5H8N2O3 (±0.8 kJ/mol)

isomer                 enthalpy above the lowest of these (kJ/mol)
CC(=O)/C(CC(N)=O)=N/O  0.0
CC(=O)/C(CC(N)=O)=N\O  18.2

## C12H20BNO4S (±1.2 kJ/mol)

isomer                                        enthalpy above the lowest of these (kJ/mol)
C#C[C@@H]1[C@@H](SC)CCN(C=O)[C@@H]1OCCCB(O)O  0.0
C#C[C@@H]1[C@H](SC)CCN(C=O)[C@H]1OCCCB(O)O    1.1
C#C[C@@H]1[C@@H](OCCCB(O)O)N(C=O)CC[C@H]1SC   20.1
C#C[C@H]1[C@@H](OCCCB(O)O)N(C=O)CC[C@H]1SC    25.1

## C11H16F7NO2 (±1.3 kJ/mol)

isomer                                                     enthalpy above the lowest of these (kJ/mol)
CCO[C@@]1(C(F)(F)F)[C@@H](F)O[C@@H](CN)[C@@]1(CC)C(F)(F)F  0.0
CCO[C@@]1(C(F)(F)F)[C@@H](F)O[C@H](CN)[C@@]1(CC)C(F)(F)F   0.3
CCO[C@@]1(C(F)(F)F)[C@@H](F)O[C@H](CN)[C@]1(CC)C(F)(F)F    1.2
CCO[C@@]1(C(F)(F)F)[C@@H](F)O[C@@H](CN)[C@]1(CC)C(F)(F)F   1.4

## C13H18N4O3S2 (±4 kJ/mol)

isomer                                                 enthalpy above the lowest of these (kJ/mol)
CC(=O)[C@@]12NSC[C@@H]1C[C@H](CN)C[C@H]2C(=O)Oc1nncs1  0.0
C=C[C@@H]1NCS[C@@](CN)(OC)[C@@H]1C(=O)Nc1ncsc1C=O      15.9

## C6H12S (±0.7 kJ/mol)

isomer      enthalpy above the lowest of these (kJ/mol)
CCC/C=C\SC  0.0
CCC/C=C/SC  2.1